Isomers, calculated (gas phase, 298.15 K)

**C14H13BClN5O3 (±1 kcal/mol)**

isomer: enthalpy above the lowest of these (kcal/mol)
Cc1c(B(O)O)c(NC(=O)Nc2ncn[nH]2)c(Cl)c2ccccc12: 0.0
CC(=O)[C@@H](Cl)[C@H](c1cnncn1)c1cccc2n[nH]c(B(O)O)c12: 59.4
CC(C)c1nnc(B(O)O)cc1/N=N/c1ccc2nocc2c1Cl: 111.5

**C12H15FO4 (±0.7 kcal/mol)**

COC(CCC(=O)O)(OC)c1ccc(F)cc1: 0.0
COC(COC(C)=O)(OC)c1ccc(F)cc1: 8.5

**C10H13F3 (±0.2 kcal/mol)**

C=C(C)[C@@H]1CCC=C[C@H]1C(F)(F)F: 0.0
C=C(C)[C@@H]1CCC=C[C@@H]1C(F)(F)F: 1.8

**C16H21NS2 (±0.3 kcal/mol)**

C#Cc1cccc(NC[C@@]2(S)CCC[C@@H](SC)C2)c1: 0.0
C#Cc1cccc(NC[C@@]2(S)CCC[C@H](SC)C2)c1: 2.8

**C7H8F2O2 (±0.2 kcal/mol)**

O=C(O)/C=C(\C(F)F)C1CC1: 0.0
O=C(O)/C=C(/C(F)F)C1CC1: 0.3

**C10H13NO2 (±0.2 kcal/mol)**

COc1ccc([C@@H]2N[C@H]2OC)cc1: 0.0
COc1ccc([C@@H]2N[C@@H]2OC)cc1: 0.4

**C7H11NO4 (±0.2 kcal/mol)**

O=C(O)[C@H]1CC[C@H]([N+](=O)[O-])CC1: 0.0
O=C(O)[C@H]1CC[C@@H]([N+](=O)[O-])CC1: 0.4

**C8H10N4 (±0.5 kcal/mol)**

NCc1nc2ccc(N)cc2[nH]1: 0.0
CC(C)c1cc(C#N)nc(N)n1: 4.5
CC(C)c1cnc2n[nH]nc2c1: 32.3
C(#Cn1ncnn1)C1CCCC1: 93.9